**Conformers of OB(O)[C@H]1C=C[C@H](B(O)O)C=C1, calculated (isolated molecules, atoms numbered as in the SMILES, hydrogens last, ±0.1 kcal/mol)**

conformer,shape,ΔE (kcal/mol)
1,H13-O1-B2-O3 179°; O1-B2-O3-H14 -1°; O1-B2-C4-C5 -26°; C6-C7-B8-O9 78°; C7-B8-O9-H19 -176°,0.00
2,H13-O1-B2-O3 -179°; O1-B2-O3-H14 2°; O1-B2-C4-C5 -93°; C6-C7-B8-O9 82°; C7-B8-O9-H19 -176°,0.28